**Calculated enthalpies of homolysis (isolated molecules, 298.15 K, some bonds left out, ±0.5 kcal/mol)**

**CS(=O)(=O)C1CN(C(=O)O)CCO1**

bond: radicals formed, enthalpy of homolysis (kcal/mol)
C-S: C[S](=O)=O + O=C(O)N1C[CH]OCC1, 67.0
C-S: [CH3] + O=C(O)N1CCOC([S](=O)=O)C1, 73.4
C-H: CS(=O)(=O)C1[CH]N(C(=O)O)CCO1 + [H], 91.5
C-H: CS(=O)(=O)C1CN(C(=O)O)[CH]CO1 + [H], 95.8
C-H: CS(=O)(=O)[C]1CN(C(=O)O)CCO1 + [H], 95.9
C-N: CS(=O)(=O)C1C[N]CCO1 + O=[C]O, 96.6
C-H: CS(=O)(=O)C1CN(C(=O)O)C[CH]O1 + [H], 98.8
C-H: [CH2]S(=O)(=O)C1CN(C(=O)O)CCO1 + [H], 105.5
C-O: CS(=O)(=O)C1CN([C]=O)CCO1 + [OH], 108.8
O-H: CS(=O)(=O)C1CN(C([O])=O)CCO1 + [H], 109.7

**CS(=O)(=O)C1CN(C(F)(F)F)CCO1**

C-S: C[S](=O)=O + FC(F)(F)N1C[CH]OCC1, 66.4
C-S: [CH3] + O=[S](=O)C1CN(C(F)(F)F)CCO1, 73.5
C-H: CS(=O)(=O)[C]1CN(C(F)(F)F)CCO1 + [H], 95.7
C-N: CS(=O)(=O)C1C[N]CCO1 + F[C](F)F, 95.9
C-H: CS(=O)(=O)C1CN(C(F)(F)F)[CH]CO1 + [H], 96.8
C-H: CS(=O)(=O)C1CN(C(F)(F)F)C[CH]O1 + [H], 98.4
C-H: [CH2]S(=O)(=O)C1CN(C(F)(F)F)CCO1 + [H], 104.9
C-F: CS(=O)(=O)C1CN([C](F)F)CCO1 + [F], 125.2

**CS(=O)(=O)C1CN(C=O)CCO1**

C-S: C[S](=O)=O + O=CN1C[CH]OCC1, 66.9
C-S: [CH3] + O=CN1CCOC([S](=O)=O)C1, 70.0
C-H: CS(=O)(=O)C1[CH]N(C=O)CCO1 + [H], 90.9
C-N: CS(=O)(=O)C1C[N]CCO1 + [CH]=O, 93.6
C-H: CS(=O)(=O)C1CN([C]=O)CCO1 + [H], 95.0
C-H: CS(=O)(=O)C1CN(C=O)[CH]CO1 + [H], 95.2
C-H: CS(=O)(=O)[C]1CN(C=O)CCO1 + [H], 95.7
C-H: CS(=O)(=O)C1CN(C=O)C[CH]O1 + [H], 98.5
C-H: [CH2]S(=O)(=O)C1CN(C=O)CCO1 + [H], 105.5

**CS(=O)(=O)C1CN(CN)CCO1**

C-S: C[S](=O)=O + NCN1C[CH]OCC1, 67.4
C-S: [CH3] + NCN1CCOC([S](=O)=O)C1, 69.7
C-N: CS(=O)(=O)C1C[N]CCO1 + [CH2]N, 77.3
C-N: [CH2]N1CCOC(S(C)(=O)=O)C1 + [NH2], 81.6
C-H: CS(=O)(=O)C1[CH]N(CN)CCO1 + [H], 89.4
C-H: CS(=O)(=O)C1CN([CH]N)CCO1 + [H], 92.4
C-H: CS(=O)(=O)C1CN(CN)[CH]CO1 + [H], 93.7
C-H: CS(=O)(=O)[C]1CN(CN)CCO1 + [H], 94.8
C-H: CS(=O)(=O)C1CN(CN)C[CH]O1 + [H], 97.9
N-H: CS(=O)(=O)C1CN(C[NH])CCO1 + [H], 101.9
C-H: [CH2]S(=O)(=O)C1CN(CN)CCO1 + [H], 104.9

**CS(=O)(=O)C1CN(Cl)CCO1**

Cl-N: CS(=O)(=O)C1C[N]CCO1 + [Cl], 57.9
C-S: C[S](=O)=O + ClN1C[CH]OCC1, 66.3
C-S: [CH3] + O=[S](=O)C1CN(Cl)CCO1, 69.9
C-H: CS(=O)(=O)[C]1CN(Cl)CCO1 + [H], 95.5
C-H: CS(=O)(=O)C1CN(Cl)C[CH]O1 + [H], 98.2
C-H: [CH2]S(=O)(=O)C1CN(Cl)CCO1 + [H], 104.9

**CS(=O)(=O)C1CN(F)CCO1**

C-S: C[S](=O)=O + FN1C[CH]OCC1, 66.1
F-N: CS(=O)(=O)C1C[N]CCO1 + [F], 70.5
C-S: [CH3] + O=[S](=O)C1CN(F)CCO1, 71.4
C-H: CS(=O)(=O)[C]1CN(F)CCO1 + [H], 95.4
C-H: CS(=O)(=O)C1CN(F)C[CH]O1 + [H], 97.9
C-H: [CH2]S(=O)(=O)C1CN(F)CCO1 + [H], 104.9

**CS(=O)(=O)C1CN(O)CCO1**

N-O: CS(=O)(=O)C1C[N]CCO1 + [OH], 62.8
C-S: C[S](=O)=O + ON1C[CH]OCC1, 66.6
C-S: [CH3] + O=[S](=O)C1CN(O)CCO1, 69.3
O-H: CS(=O)(=O)C1CN([O])CCO1 + [H], 76.0
C-H: CS(=O)(=O)[C]1CN(O)CCO1 + [H], 95.2
C-H: CS(=O)(=O)C1CN(O)[CH]CO1 + [H], 96.6
C-H: CS(=O)(=O)C1[CH]N(O)CCO1 + [H], 97.2
C-H: CS(=O)(=O)C1CN(O)C[CH]O1 + [H], 97.9
C-H: [CH2]S(=O)(=O)C1CN(O)CCO1 + [H], 104.8

**CS(=O)(=O)C1CN(S(C)(=O)=O)CCO1**

C-S: C[S](=O)=O + CS(=O)(=O)N1C[CH]OCC1, 66.9
C-S: [CH3] + CS(=O)(=O)N1CCOC([S](=O)=O)C1, 69.9
N-S: CS(=O)(=O)C1C[N]CCO1 + C[S](=O)=O, 71.2
C-S: CS(=O)(=O)C1CN([S](=O)=O)CCO1 + [CH3], 74.7
C-H: CS(=O)(=O)C1CN(S(C)(=O)=O)C[CH]O1 + [H], 98.7
C-H: [CH2]S(=O)(=O)N1CCOC(S(C)(=O)=O)C1 + [H], 103.7
C-H: [CH2]S(=O)(=O)C1CN(S(C)(=O)=O)CCO1 + [H], 105.5